Calculated conformers (gas phase, atoms numbered as in the SMILES, hydrogens last, ±0.1 kcal/mol)

**COC(=O)[C@@H]1CNC[C@@H](C)C1**

| conformer | shape | relative energy (kcal/mol) |
| --- | --- | --- |
| 1 | C1-O2-C3-O4 -2°; O2-C3-C5-C6 -52°; C3 on C5 axial; C10 on C9 equatorial | 0.00 |
| 2 | C1-O2-C3-O4 2°; O2-C3-C5-C6 137°; C3 on C5 axial; C10 on C9 equatorial | 0.88 |
| 3 | C1-O2-C3-O4 -1°; O2-C3-C5-C6 -72°; C3 on C5 equatorial; C10 on C9 axial | 1.92 |
| 4 | C1-O2-C3-O4 -1°; O2-C3-C5-C6 -84° | 6.82 |
| 5 | C1-O2-C3-O4 0°; O2-C3-C5-C6 80° | 7.04 |

**COC(=O)[C@@H]1CNC[C@@H](CO)C1**

| conformer | shape | relative energy (kcal/mol) |
| --- | --- | --- |
| 1 | C1-O2-C3-O4 -1°; O2-C3-C5-C6 -92°; C8-C9-C10-O11 -66°; C9-C10-O11-H25 169°; C3 on C5 equatorial; C10 on C9 axial | 0.00 |
| 2 | C1-O2-C3-O4 1°; O2-C3-C5-C6 -168°; C8-C9-C10-O11 -65°; C9-C10-O11-H25 -66°; C3 on C5 equatorial; C10 on C9 axial | 0.22 |
| 3 | C1-O2-C3-O4 0°; O2-C3-C5-C6 -58°; C8-C9-C10-O11 -64°; C9-C10-O11-H25 -66°; C3 on C5 equatorial; C10 on C9 axial | 0.27 |
| 4 | C1-O2-C3-O4 1°; O2-C3-C5-C6 -161°; C8-C9-C10-O11 179°; C9-C10-O11-H25 64°; C3 on C5 equatorial; C10 on C9 axial | 1.47 |
| 5 | C1-O2-C3-O4 0°; O2-C3-C5-C6 60°; C8-C9-C10-O11 -62°; C9-C10-O11-H25 -178°; C3 on C5 equatorial; C10 on C9 axial | 1.47 |

**COC(=O)[C@@H]1CNC[C@@H](N)[C@@H]([Si](C)(C)C)C1**

| conformer | shape | relative energy (kcal/mol) |
| --- | --- | --- |
| 1 | C1-O2-C3-O4 -2°; O2-C3-C5-C6 62°; C8-C9-N10-H27 -67°; C9-C11-Si12-C13 -157° | 0.00 |
| 2 | C1-O2-C3-O4 1°; O2-C3-C5-C6 -165°; C8-C9-N10-H27 -86°; C9-C11-Si12-C13 -44°; hydrogen bond N10-H···N7 2.20 Å | 1.14 |
| 3 | C1-O2-C3-O4 2°; O2-C3-C5-C6 -164°; C8-C9-N10-H27 -73°; C9-C11-Si12-C13 -59° | 1.33 |
| 4 | C1-O2-C3-O4 -1°; O2-C3-C5-C6 -76°; C8-C9-N10-H27 -86°; C9-C11-Si12-C13 -159°; hydrogen bond N10-H···N7 2.20 Å | 1.70 |
| 5 | C1-O2-C3-O4 0°; O2-C3-C5-C6 19°; C8-C9-N10-H27 -85°; C9-C11-Si12-C13 -44°; hydrogen bond N10-H···N7 2.20 Å | 2.34 |